**Bond dissociation enthalpies (calculated, isolated molecules, 298.15 K, some bonds left out, ±0.02 eV)**

COC(=O)CCC(C[N+](=O)[O-])C(C)=O:

bond  radicals formed                             bond dissociation enthalpy (eV)
C-O   C[O] + CC(=O)C(CC[C]=O)C[N+](=O)[O-]        4.399
C-H   COC(=O)C[CH]C(C[N+](=O)[O-])C(C)=O + [H]    4.325
C-H   [CH2]OC(=O)CCC(C[N+](=O)[O-])C(C)=O + [H]   4.323
C-H   COC(=O)CCC([CH][N+](=O)[O-])C(C)=O + [H]    4.247
C-H   [CH2]C(=O)C(CCC(=O)OC)C[N+](=O)[O-] + [H]   4.200
C-C   CO[C]=O + [CH2]CC(C[N+](=O)[O-])C(C)=O      4.101
C-H   COC(=O)[CH]CC(C[N+](=O)[O-])C(C)=O + [H]    4.093
C-H   COC(=O)CC[C](C[N+](=O)[O-])C(C)=O + [H]     3.929
C-O   [CH3] + CC(=O)C(CCC([O])=O)C[N+](=O)[O-]    3.858
C-C   COC(=O)CCC([C]=O)C[N+](=O)[O-] + [CH3]      3.778
C-C   [CH2]C(=O)OC + [CH2]C(C[N+](=O)[O-])C(C)=O  3.743
C-C   [CH2]CC(=O)OC + CC(=O)[CH]C[N+](=O)[O-]     3.655
C-C   COC(=O)CC[CH]C[N+](=O)[O-] + C[C]=O         3.573
C-C   COC(=O)CC[CH]C(C)=O + [CH2][N+](=O)[O-]     3.551
C-N   [CH2]C(CCC(=O)OC)C(C)=O + O=[N+][O-]        2.683

NC1CCSCC(N)C1NC(=O)NC1CC1:

bond  radicals formed                     bond dissociation enthalpy (eV)
C-H   NC1CCSCC(N)C1NC(=O)NC1[CH]C1 + [H]  4.764
N-H   NC1CCSCC(N)C1[N]C(=O)NC1CC1 + [H]   4.550
C-N   [NH]C(=O)NC1C(N)CCSCC1N + [CH]1CC1  4.375
N-H   [NH]C1CSCCC(N)C1NC(=O)NC1CC1 + [H]  4.365
C-H   NC1CCSCC(N)C1NC(=O)N[C]1CC1 + [H]   4.359
C-H   NC1[CH]CSCC(N)C1NC(=O)NC1CC1 + [H]  4.244
N-H   NC1CCSCC(N)C1NC(=O)[N]C1CC1 + [H]   4.241
N-H   [NH]C1CCSCC(N)C1NC(=O)NC1CC1 + [H]  4.233
C-N   [NH]C1C(N)CCSCC1N + O=[C]NC1CC1     4.124
C-N   NC1[CH]C(N)CSCC1 + [NH]C(=O)NC1CC1  4.032
C-H   NC1C[CH]SCC(N)C1NC(=O)NC1CC1 + [H]  4.028
C-H   NC1[CH]SCCC(N)C1NC(=O)NC1CC1 + [H]  4.025
C-H   NC1CCSCC(N)[C]1NC(=O)NC1CC1 + [H]   3.966
C-N   NC1CCSCC(N)C1N[C]=O + [NH]C1CC1     3.901
C-H   N[C]1CSCCC(N)C1NC(=O)NC1CC1 + [H]   3.840
C-H   N[C]1CCSCC(N)C1NC(=O)NC1CC1 + [H]   3.806
C-N   [NH2] + NC1CSCC[CH]C1NC(=O)NC1CC1   3.700
C-N   NC1CCSC[CH]C1NC(=O)NC1CC1 + [NH2]   3.689

O=C(O)c1cc(CO)[nH]n1:

bond  radicals formed                 bond dissociation enthalpy (eV)
C-H   O=C(O)c1[c]c(CO)[nH]n1 + [H]    5.310
N-H   O=C(O)C1=N[N]C(CO)=C1 + [H]     4.828
C-C   O=[C]O + OCc1c[c]n[nH]1         4.807
O-H   [O]C(=O)c1cc(CO)[nH]n1 + [H]    4.804
C-O   O=[C]c1cc(CO)[nH]n1 + [OH]      4.758
C-C   O=C(O)c1c[c][nH]n1 + [CH2]O     4.688
O-H   [O]Cc1cc(C(=O)O)n[nH]1 + [H]    4.584
C-H   O=C(O)c1cc([CH]O)[nH]n1 + [H]   3.658
C-O   [CH2]c1cc(C(=O)O)n[nH]1 + [OH]  3.589

CSNC(=O)N[Si](C)(C)C:

bond  radicals formed                 bond dissociation enthalpy (eV)
N-Si  CSNC([NH])=O + C[Si](C)C        5.145
N-H   CSNC(=O)[N][Si](C)(C)C + [H]    4.785
C-N   CSN[C]=O + C[Si](C)(C)[NH]      4.666
C-H   [CH2][Si](C)(C)NC(=O)NSC + [H]  4.408
C-H   [CH2]SNC(=O)N[Si](C)(C)C + [H]  4.156
C-Si  CSNC(=O)N[Si](C)C + [CH3]       4.100
N-H   CS[N]C(=O)N[Si](C)(C)C + [H]    3.745
C-N   CS[NH] + C[Si](C)(C)N[C]=O      3.356
N-S   C[S] + C[Si](C)(C)NC([NH])=O    3.175
C-S   [CH3] + C[Si](C)(C)NC(=O)N[S]   2.678

O=C(O)C(=O)CC(=O)C(=O)O:

bond  radicals formed                   bond dissociation enthalpy (eV)
C-O   O=[C]C(=O)CC(=O)C(=O)O + [OH]     4.743
C-H   O=C(O)C(=O)[CH]C(=O)C(=O)O + [H]  4.119
C-C   O=[C]O + O=[C]CC(=O)C(=O)O        3.578
C-C   O=[C]C(=O)O + [CH2]C(=O)C(=O)O    3.423

C=C(C)C=CC(=O)OCC(F)F:

bond  radicals formed                  bond dissociation enthalpy (eV)
C-F   C=C(C)C=CC(=O)OC[CH]F + [F]      5.211
C-C   C=[C]C + [CH]=CC(=O)OCC(F)F      5.053
C-H   C=C(C)C=[C]C(=O)OCC(F)F + [H]    4.913
C-H   [CH]=C(C)C=CC(=O)OCC(F)F + [H]   4.900
C-C   [CH]=CC(=C)C + O=[C]OCC(F)F      4.716
C-H   C=C(C)[C]=CC(=O)OCC(F)F + [H]    4.553
C-H   C=C(C)C=CC(=O)OC[C](F)F + [H]    4.441
C-O   C=C(C)C=C[C]=O + [O]CC(F)F       4.332
C-H   C=C(C)C=CC(=O)O[CH]C(F)F + [H]   4.304
C-C   [CH2]OC(=O)C=CC(=C)C + F[CH]F    4.007
C-H   [CH2]C(=C)C=CC(=O)OCC(F)F + [H]  3.955
C-C   C=[C]C=CC(=O)OCC(F)F + [CH3]     3.949
C-O   C=C(C)C=CC([O])=O + [CH2]C(F)F   3.864

C=CCC(=O)NCC(N)=O:

bond  radicals formed              bond dissociation enthalpy (eV)
N-H   C=CCC(=O)NCC([NH])=O + [H]   4.965
C-H   [CH]=CCC(=O)NCC(N)=O + [H]   4.835
N-H   C=CCC(=O)[N]CC(N)=O + [H]    4.783
C-H   C=[C]CC(=O)NCC(N)=O + [H]    4.695
C-N   C=CCC(=O)NC[C]=O + [NH2]     4.452
C-C   [CH]=C + [CH2]C(=O)NCC(N)=O  4.225
C-N   C=CC[C]=O + [NH]CC(N)=O      4.211
C-N   C=CCC([NH])=O + [CH2]C(N)=O  4.162
C-H   C=CCC(=O)N[CH]C(N)=O + [H]   3.735
C-C   [CH2]NC(=O)CC=C + N[C]=O     3.578
C-H   C=C[CH]C(=O)NCC(N)=O + [H]   3.572
C-C   [CH2]C=C + NC(=O)CN[C]=O     3.251

C=CC(OC=Cc1ccc([N+](=O)[O-])cc1)C(N)=O:

bond  radicals formed                                  bond dissociation enthalpy (eV)
C-C   [CH]=COC(C=C)C(N)=O + O=[N+]([O-])c1cc[c]cc1     5.201
N-H   C=CC(OC=Cc1ccc([N+](=O)[O-])cc1)C([NH])=O + [H]  5.020
C-H   C=CC(OC=Cc1c[c]c([N+](=O)[O-])cc1)C(N)=O + [H]   5.003
C-H   C=CC(OC=Cc1[c]cc([N+](=O)[O-])cc1)C(N)=O + [H]   4.875
C-H   [CH]=CC(OC=Cc1ccc([N+](=O)[O-])cc1)C(N)=O + [H]  4.863
C-H   C=[C]C(OC=Cc1ccc([N+](=O)[O-])cc1)C(N)=O + [H]   4.793
C-H   C=CC(O[C]=Cc1ccc([N+](=O)[O-])cc1)C(N)=O + [H]   4.750
C-H   C=CC(OC=[C]c1ccc([N+](=O)[O-])cc1)C(N)=O + [H]   4.549
C-N   C=CC([C]=O)OC=Cc1ccc([N+](=O)[O-])cc1 + [NH2]    4.412
C-O   C=CC([O])C(N)=O + [CH]=Cc1ccc([N+](=O)[O-])cc1   4.331
C-C   [CH]=C + NC(=O)[CH]OC=Cc1ccc([N+](=O)[O-])cc1    4.037
C-H   C=C[C](OC=Cc1ccc([N+](=O)[O-])cc1)C(N)=O + [H]   3.507
C-C   C=C[CH]OC=Cc1ccc([N+](=O)[O-])cc1 + N[C]=O       3.037
C-O   C=C[CH]C(N)=O + [O]C=Cc1ccc([N+](=O)[O-])cc1     1.793